Isomers of C14H26N2S2 (computed, isolated molecules, 298.15 K, ±0.012 eV)

isomer,ΔH relative to the lowest isomer listed (eV)
S[C@@H]1C[C@@H](CCCN2CS[C@H]3CCC[C@H]32)CCN1,0.000
S[C@@H]1C[C@@H](CCCN2CS[C@@H]3CCC[C@@H]32)CCN1,0.193
S[C@@H]1C[C@@H](CCCN2CS[C@@H]3CCC[C@H]32)CCN1,0.388
S[C@@H]1C[C@@H](CCCN2CS[C@H]3CCC[C@@H]32)CCN1,0.438